Clusters of 3 molecules of methanol (machine-learned potential, ±0.1 kcal/mol), computed

| hydrogen bonds | shape | relative energy (kcal/mol) |
| --- | --- | --- |
| 3 | flattened | 0.0 |
| 2 | flattened | 3.0 |
| 2 | flattened | 3.1 |
| 2 | flattened | 3.3 |
| 2 | flattened | 4.4 |
| 2 | flattened | 4.5 |
| 2 | flattened | 4.7 |
| 2 | long | 5.1 |
| 2 | flattened | 6.5 |
| 1 | flattened | 7.6 |
| 1 | flattened | 9.5 |
| 1 | flattened | 9.6 |

Lowest (Å):
atom,x,y,z
C,-1.134,-1.686,1.956
O,-1.128,-0.394,1.373
C,-1.631,0.507,-2.315
O,-0.909,-0.280,-1.382
C,2.309,0.865,0.550
O,0.948,1.018,0.189
H,-2.121,-2.146,1.890
H,-0.875,-1.571,3.005
H,-0.405,-2.346,1.483
H,-1.319,-0.481,0.426
H,-1.830,1.506,-1.926
H,-2.578,0.008,-2.500
H,-1.092,0.594,-3.259
H,-0.113,0.205,-1.118
H,2.534,1.387,1.481
H,2.908,1.302,-0.244
H,2.585,-0.186,0.657
H,0.390,0.613,0.871

---

Clusters of 6 molecules of ammonia (±0.5 kJ/mol)

| hydrogen bonds | shape | relative energy (kJ/mol) |
| --- | --- | --- |
| 9 | round | 0 |
| 8 | round | 1 |
| 8 | compact | 1 |
| 7 | round | 2 |
| 7 | compact | 3 |
| 7 | round | 4 |
| 7 | round | 4 |
| 8 | compact | 5 |
| 8 | compact | 5 |
| 7 | compact | 6 |
| 7 | flattened | 7 |
| 6 | compact | 8 |

Lowest (Å):
N 0.006 -0.570 2.605
N 1.978 -0.160 0.086
N 0.489 2.495 -0.569
N -0.146 -0.038 -2.486
N -1.146 -2.066 -0.162
N -2.059 0.824 0.688
H -0.486 -1.240 3.183
H 0.539 0.010 3.240
H -0.704 0.025 2.178
H 1.513 -0.552 -0.725
H 2.903 -0.566 0.127
H 1.467 -0.488 0.901
H 1.006 3.187 -1.096
H 0.144 2.967 0.257
H 1.160 1.796 -0.249
H -0.111 0.845 -1.981
H 0.458 0.062 -3.292
H -1.087 -0.131 -2.845
H -0.655 -1.671 -0.958
H -0.527 -1.974 0.636
H -1.261 -3.055 -0.339
H -2.991 1.212 0.734
H -1.541 1.362 0.003
H -2.135 -0.123 0.326

---

Clusters of 7 molecules of methanol (machine-learned potential, ±0.1 kcal/mol)

{"hydrogen bonds": "7", "shape": "compact", "relative energy (kcal/mol)": "0.0"}
{"hydrogen bonds": "7", "shape": "round", "relative energy (kcal/mol)": "0.3"}
{"hydrogen bonds": "7", "shape": "compact", "relative energy (kcal/mol)": "0.5"}
{"hydrogen bonds": "7", "shape": "compact", "relative energy (kcal/mol)": "1.7"}
{"hydrogen bonds": "7", "shape": "compact", "relative energy (kcal/mol)": "1.8"}
{"hydrogen bonds": "7", "shape": "compact", "relative energy (kcal/mol)": "1.9"}
{"hydrogen bonds": "7", "shape": "compact", "relative energy (kcal/mol)": "2.3"}
{"hydrogen bonds": "7", "shape": "compact", "relative energy (kcal/mol)": "2.5"}
{"hydrogen bonds": "7", "shape": "round", "relative energy (kcal/mol)": "2.9"}
{"hydrogen bonds": "7", "shape": "compact", "relative energy (kcal/mol)": "3.1"}
{"hydrogen bonds": "7", "shape": "compact", "relative energy (kcal/mol)": "3.3"}
{"hydrogen bonds": "7", "shape": "long", "relative energy (kcal/mol)": "4.3"}

Lowest (Å):
C -1.709 -0.712 1.128
O -2.399 0.094 0.185
C 1.346 -2.835 2.022
O 1.865 -1.949 1.047
C -1.932 -1.436 -3.066
O -1.213 -0.645 -2.133
C 2.224 -1.755 -2.275
O 1.046 -1.958 -1.514
C -2.249 2.905 2.121
O -1.821 2.667 0.791
C 0.992 2.084 -0.990
O 0.828 2.341 0.397
C 2.935 1.103 2.724
O 1.810 0.523 2.086
H -1.664 -1.750 0.796
H -2.257 -0.671 2.066
H -0.691 -0.353 1.300
H -2.034 -0.125 -0.695
H 1.999 -2.888 2.894
H 1.284 -3.823 1.574
H 0.349 -2.534 2.349
H 1.886 -1.047 1.426
H -1.380 -1.537 -4.001
H -2.873 -0.932 -3.270
H -2.143 -2.430 -2.670
H -0.379 -1.108 -1.916
H 2.771 -0.873 -1.939
H 1.930 -1.609 -3.311
H 2.883 -2.622 -2.217
H 1.298 -1.987 -0.569
H -3.334 2.850 2.202
H -1.929 3.907 2.396
H -1.805 2.192 2.820
H -2.129 1.776 0.528
H 0.302 1.316 -1.344
H 2.012 1.737 -1.141
H 0.842 2.992 -1.574
H -0.116 2.544 0.557
H 3.711 1.371 2.005
H 3.340 0.370 3.417
H 2.651 1.995 3.283
H 1.430 1.187 1.471